Computed bond strengths of CCCNC(=O)NCC=O (gas phase, 298.15 K, ±0.5 kcal/mol)

| bond | radicals formed | bond dissociation enthalpy (kcal/mol) |
| --- | --- | --- |
| C-C | [CH3] + [CH2]CNC(=O)NCC=O | 90.4 |
| C-C | [CH2]C + [CH2]NC(=O)NCC=O | 83.1 |
| C-N | [CH2]CC + [NH]C(=O)NCC=O | 91.7 |
| C-N | CCC[NH] + O=[C]NCC=O | 95.0 |
| C-N | CCCN[C]=O + [NH]CC=O | 94.9 |
| C-N | CCCNC([NH])=O + [CH2]C=O | 84.2 |
| C-C | [CH2]NC(=O)NCCC + [CH]=O | 78.1 |
| C-H | [CH2]CCNC(=O)NCC=O + [H] | 101.2 |
| C-H | C[CH]CNC(=O)NCC=O + [H] | 99.5 |
| C-H | CC[CH]NC(=O)NCC=O + [H] | 93.6 |
| N-H | CCC[N]C(=O)NCC=O + [H] | 102.8 |
| N-H | CCCNC(=O)[N]CC=O + [H] | 103.6 |
| C-H | CCCNC(=O)N[CH]C=O + [H] | 78.1 |
| C-H | CCCNC(=O)NC[C]=O + [H] | 91.6 |